## Dissociation curves (calculated, isolated molecules, molecules kept rigid in the shapes that they have in contact, zero with the same shapes far apart, ±0.4 kJ/mol)

### C=C/C=N/CF and O=c1cc[nH]c(=O)[nH]1, N···H

| distance (Å) | energy (kJ/mol) |
| --- | --- |
| 1.49 | -15 |
| 1.69 | -41 |
| 1.89 | -47 |
| 2.09 | -44 |
| 2.29 | -37 |
| 2.59 | -28 |
| 2.89 | -20 |
| 3.39 | -11 |
| 3.89 | -6 |
| 4.89 | -2 |
| 5.89 | -1 |
| 7.89 | 0 |

### c1ccoc1 and COC=O, C···O

| distance (Å) | energy (kJ/mol) |
| --- | --- |
| 2.89 | -4 |
| 3.09 | -13 |
| 3.29 | -14 |
| 3.49 | -13 |
| 3.69 | -12 |
| 3.99 | -9 |
| 4.29 | -6 |
| 4.79 | -4 |
| 5.29 | -2 |
| 6.29 | -1 |
| 7.29 | -1 |
| 9.29 | 0 |